**Heats of reaction, calculated (gas phase, 298.15 K, ±3 kJ/mol)**

| reaction | reaction enthalpy (kJ/mol) | ΔG (kJ/mol) |
| --- | --- | --- |
| C=CCCC(C=C)C(C)(C)C + 1,3-butadiene (C=CC=C) = C=CCCC(C1CC=CCC1)C(C)(C)C | -140.3 | -75.8 |
| C=CCCC(C=C)C(C)(C)C + hydrogen ([H][H]) = C=CCCC(CC)C(C)(C)C | -110.7 | -74.1 |
| C=CCCC(C=C)C(C)(C)C + bromine (BrBr) = C=CCCC(C(Br)CBr)C(C)(C)C | -105.0 | -53.8 |
| C=CCCC(C=C)C(C)(C)C + hydrogen bromide (Br) = C=CCCC(CCBr)C(C)(C)C | -57.8 | -13.0 |
| C=CCCC(C=C)C(C)(C)C + water (O) = C=CC(CCC(C)O)C(C)(C)C | -50.1 | -4.5 |
| C=CCCC(C=C)C(C)(C)C + hydrogen bromide (Br) = C=CC(CCC(C)Br)C(C)(C)C | -79.6 | -33.6 |
| C=CCCC(C=C)C(C)(C)C + bromine (BrBr) = C=CC(CCC(Br)CBr)C(C)(C)C | -126.5 | -77.9 |
| C=CCCC(C=C)C(C)(C)C + hydrogen chloride (Cl) = C=CC(CCC(C)Cl)C(C)(C)C | -71.4 | -26.1 |
| C=CCCC(C=C)C(C)=O + bromine (BrBr) = C=CCCC(C(C)=O)C(Br)CBr | -118.5 | -65.7 |
| C=CCCC(C=C)C(C)=O + hydrogen ([H][H]) = C=CCCC(C=C)C(C)O | -56.2 | -18.5 |
| C=CCCC(C=C)C(C)=O + hydrogen chloride (Cl) = C=CC(CCC(C)Cl)C(C)=O | -74.8 | -27.7 |
| C=CCCC(C=C)C(C)=O + hydrogen bromide (Br) = C=CCCC(C(C)=O)C(C)Br | -77.0 | -29.5 |
| C=CCCC(C=C)C(C)=O + water (O) = C=CCCC(C=C)C(C)(O)O | -26.0 | 26.3 |
| C=CCCC(C=C)C(C)=O + hydrogen ([H][H]) = C=CCCC(CC)C(C)=O | -124.0 | -85.5 |
| C=CCCC(C=C)C(C)=O + hydroxylamine (NO) = C=CCCC(C=C)C(C)=NO + water (O) | -41.5 | -35.1 |
| C=CCCC(C=C)C(C)=O + 1,3-butadiene (C=CC=C) = C=CCCC(C(C)=O)C1CC=CCC1 | -160.7 | -98.4 |